**Geometry of CS(=O)(=O)[C@@H](O)[C@@H](O)CCl, C4H9ClO4S (computed, isolated molecules, Å, at the energy minimum)**

Rotational constants (GHz): 1.416, 0.758, 0.642

19
CS(=O)(=O)[C@@H](O)[C@@H](O)CCl C4H9ClO4S
O -0.98 1.85 0.44
C -2.01 -1.11 0.13
H 1.56 2.98 0.76
H -2.09 -0.34 0.89
H 1.36 2.55 -0.96
O 0.61 0.49 1.78
H -0.58 -2.09 -1.12
C 0.25 -0.19 -0.74
C -0.57 -1.40 -0.27
H 0.23 -1.43 1.49
O 0.12 -2.06 0.77
H 1.76 -1.28 -0.35
Cl -2.93 -0.54 -1.29
H -0.17 0.26 -1.63
O 1.57 -0.58 -0.99
H -2.47 -2.03 0.47
C 1.57 2.17 0.04
H 2.50 1.62 0.07
S 0.25 1.12 0.53